**Calculated tautomers (isolated molecules, 298.15 K, machine-learned potential, ±2 kJ/mol)**

tautomer A                   tautomer B                   ΔH (A to B) (kJ/mol)  ΔG (A to B) (kJ/mol)
N=C(O)c1ccc2c(Br)c[nH]c2c1   NC(=O)c1ccc2c(Br)c[nH]c2c1   -48.2                 -49.3
NC(O)=c1ccc2c(c1)N=CC=2Br    NC(=O)c1ccc2c(Br)c[nH]c2c1   -143.6                -142.2
N=C(O)C1C=CC2=C(Br)C=NC2=C1  NC(=O)c1ccc2c(Br)c[nH]c2c1   -186.3                -186.4
NC(=O)C1C=CC2=C(Br)C=NC2=C1  NC(=O)c1ccc2c(Br)c[nH]c2c1   -134.6                -133.1
C#CC1=COC(=C)N1              C#Cc1coc(C)n1                -105.0                -106.1
CCCN=C(O)OCN=C(C)O           CCCNC(=O)OCNC(C)=O           -149.3                -149.3
CCCNC(=O)OCN=C(C)O           CCCNC(=O)OCNC(C)=O           -51.7                 -58.3
C=C(O)NCOC(O)=NCCC           CCCNC(=O)OCNC(C)=O           -173.9                -182.2
C=C(O)NCOC(=O)NCCC           CCCNC(=O)OCNC(C)=O           -108.0                -112.5
OCC=C(O)Oc1ccccc1            O=C(CCO)Oc1ccccc1            -100.9                -101.3
C=C(O)c1ccc(OS(C)(=O)=O)cc1  CC(=O)c1ccc(OS(C)(=O)=O)cc1  -50.4                 -51.9
CC(O)=NCC(=O)N(C)CCN         CC(=O)NCC(=O)N(C)CCN         -51.2                 -57.7
C=C(O)NCC(=O)N(C)CCN         CC(=O)NCC(=O)N(C)CCN         -112.9                -111.6
C=C(O)NC=C(O)N(C)CCN         CC(=O)NCC(=O)N(C)CCN         -200.1                -206.0
CC(=O)NC=C(O)N(C)CCN         CC(=O)NCC(=O)N(C)CCN         -89.5                 -93.6